Reaction thermochemistry (computed, isolated molecules, 298.15 K, from a machine-learned potential, ±3 kJ/mol)

reaction: type | heat of reaction (kJ/mol)
NCC1CC(Cl)OC1Cl + Cl = NCC1COC(Cl)C1 + ClCl: reverse of the chlorination of a saturated carbon | 136
NCC1COC(Cl)C1Cl + Cl = NCC1COC(Cl)C1 + ClCl: reverse of the chlorination of a saturated carbon | 122